# Vibrations (calculated, gas phase, harmonic)

## CC[C@@H]1C[C@@H]2CCC[C@H]2N[C@H](C(C)C)C1, C14H27N

Vibrational wavenumbers, cm⁻¹: 44, 65, 78, 88, 100, 128, 185, 207, 212, 222, 244, 246, 250, 305, 322, 339, 363, 376, 408, 429, 501, 529, 551, 568, 577, 633, 744, 778, 806, 840, 843, 867, 884, 902, 928, 936, 944, 956, 978, 982, 1000, 1012, 1038, 1056, 1064, 1069, 1090, 1099, 1120, 1128, 1139, 1157, 1170, 1185, 1204, 1220, 1225, 1243, 1255, 1263, 1289, 1293, 1313, 1318, 1328, 1333, 1337, 1344, 1347, 1352, 1366, 1383, 1385, 1397, 1399, 1403, 1408, 1414, 1420, 1422, 1479, 1488, 1492, 1494, 1495, 1497, 1504, 1507, 1509, 1511, 1515, 1517, 1519, 2925, 2983, 2990, 2996, 3002, 3008, 3017, 3021, 3027, 3032, 3035, 3039, 3040, 3043, 3055, 3056, 3089, 3091, 3092, 3098, 3102, 3105, 3108, 3108, 3115, 3127, 3508
Zero-point energy: 246.9 kcal/mol
Entropy at 298.15 K (vibrations below 60 cm^-1 counted as 60): 526.3 J/(mol K)
Rotational constants (GHz): 0.702, 0.453, 0.304

## N#CCNCN, C3H7N3

Vibrational wavenumbers, cm⁻¹: 63, 154, 213, 269, 344, 353, 526, 598, 767, 836, 902, 911, 986, 1043, 1131, 1184, 1246, 1282, 1356, 1363, 1450, 1476, 1505, 1536, 1651, 2281, 2988, 3036, 3088, 3140, 3522, 3550, 3616
Zero-point energy: 69.1 kcal/mol
Entropy at 298.15 K (vibrations below 60 cm^-1 counted as 60): 339.6 J/(mol K)
Rotational constants (GHz): 7.086, 2.141, 1.959

## O=S(=O)(Nc1c[nH]nn1)[C@@H]1CCC[C@@H]2CCCCS[C@@H]2C1, C13H22N4O2S2

Vibrational wavenumbers, cm⁻¹: 22, 30, 44, 63, 71, 110, 126, 132, 154, 200, 213, 231, 242, 259, 272, 298, 305, 323, 342, 352, 380, 390, 442, 464, 478, 483, 532, 536, 553, 567, 601, 643, 678, 682, 694, 727, 767, 786, 806, 818, 823, 831, 863, 884, 889, 900, 923, 939, 981, 984, 1002, 1004, 1041, 1046, 1065, 1069, 1079, 1089, 1103, 1117, 1128, 1131, 1140, 1182, 1185, 1193, 1214, 1235, 1245, 1262, 1267, 1273, 1276, 1286, 1290, 1310, 1326, 1330, 1337, 1348, 1359, 1373, 1378, 1384, 1388, 1393, 1397, 1398, 1400, 1407, 1443, 1466, 1481, 1483, 1492, 1494, 1498, 1500, 1511, 1514, 1621, 2980, 3018, 3018, 3020, 3023, 3027, 3037, 3041, 3048, 3052, 3058, 3064, 3067, 3072, 3073, 3074, 3099, 3100, 3104, 3304, 3576, 3666
Zero-point energy: 227.7 kcal/mol
Entropy at 298.15 K (vibrations below 60 cm^-1 counted as 60): 595.8 J/(mol K)
Rotational constants (GHz): 0.369, 0.202, 0.166

## O=S(=O)(Nc1c[nH]nn1)[C@@H]1CCC[C@@H]2CCCCS[C@H]2C1, C13H22N4O2S2

Vibrational wavenumbers, cm⁻¹: 18, 26, 37, 59, 69, 93, 122, 133, 162, 191, 198, 233, 249, 262, 280, 296, 299, 316, 334, 347, 378, 397, 413, 441, 458, 480, 519, 526, 559, 576, 598, 647, 683, 684, 725, 737, 753, 786, 799, 808, 822, 838, 852, 878, 897, 903, 926, 935, 962, 978, 987, 1009, 1042, 1045, 1051, 1060, 1069, 1084, 1100, 1123, 1134, 1146, 1154, 1171, 1193, 1200, 1213, 1239, 1247, 1264, 1265, 1273, 1275, 1287, 1289, 1309, 1332, 1336, 1345, 1350, 1363, 1371, 1379, 1384, 1387, 1398, 1400, 1405, 1411, 1420, 1445, 1462, 1483, 1489, 1491, 1496, 1499, 1501, 1513, 1519, 1622, 3017, 3021, 3022, 3024, 3031, 3031, 3035, 3042, 3046, 3050, 3066, 3068, 3070, 3074, 3080, 3081, 3091, 3096, 3100, 3306, 3575, 3666
Zero-point energy: 227.7 kcal/mol
Entropy at 298.15 K (vibrations below 60 cm^-1 counted as 60): 600.1 J/(mol K)
Rotational constants (GHz): 0.459, 0.155, 0.141